**Calculated bond strengths of O=C(C=C(O)B(O)O)Cc1ccc([N+](=O)[O-])cc1 (gas phase, 298.15 K, some bonds left out, from a machine-learned potential, ±3 kJ/mol)**

bond	radicals formed	bond dissociation enthalpy (kJ/mol)
C-C	O=[C]Cc1ccc([N+](=O)[O-])cc1 + [CH]=C(O)B(O)O	445
C-O	O=C(C=[C]B(O)O)Cc1ccc([N+](=O)[O-])cc1 + [OH]	470
B-O	O=C(C=C(O)[B]O)Cc1ccc([N+](=O)[O-])cc1 + [OH]	637
C-C	O=[C]C=C(O)B(O)O + [CH2]c1ccc([N+](=O)[O-])cc1	311
C-C	[CH2]C(=O)C=C(O)B(O)O + O=[N+]([O-])c1cc[c]cc1	405
C-H	O=C([C]=C(O)B(O)O)Cc1ccc([N+](=O)[O-])cc1 + [H]	475
O-H	[O]C(=CC(=O)Cc1ccc([N+](=O)[O-])cc1)B(O)O + [H]	407
O-H	[O]B(O)C(O)=CC(=O)Cc1ccc([N+](=O)[O-])cc1 + [H]	495
C-H	O=C([CH]c1ccc([N+](=O)[O-])cc1)C=C(O)B(O)O + [H]	348
C-H	O=C(C=C(O)B(O)O)Cc1[c]cc([N+](=O)[O-])cc1 + [H]	475
C-H	O=C(C=C(O)B(O)O)Cc1c[c]c([N+](=O)[O-])cc1 + [H]	483